**Calculated geometry (gas phase, Å, at the energy minimum)**

26
C11H14Si
H -4.4781 1.2131 1.6751
H 3.3862 -1.2842 -0.7062
C 0.0835 -1.6785 1.6624
H -3.0457 0.9795 2.6903
H -2.5852 1.1548 -1.4507
C -1.1604 -1.0545 1.6023
H 5.6369 0.6324 -1.7890
C 3.1382 -0.3811 -1.2565
Si 4.3606 0.3115 -2.4601
C -2.7296 0.6154 0.5943
C -1.4021 -0.0368 0.6783
C -3.1655 1.1778 -0.5398
H 2.0701 -1.7789 0.8797
H -4.1320 1.6598 -0.5809
C -0.3507 0.3508 -0.1594
C 0.8964 -0.2692 -0.1172
C -3.5912 0.6019 1.8252
H -0.4997 1.1680 -0.8533
H 1.6841 1.0858 -1.6026
H 4.6530 -0.6569 -3.5366
H -1.9432 -1.3717 2.2759
H -3.9193 -0.4104 2.0648
C 1.1056 -1.2961 0.8110
H 0.2514 -2.4653 2.3843
H 3.7949 1.5410 -3.0502
C 1.9418 0.1917 -1.0411

Structure: C=C(C)c1cccc(/C=C/[SiH3])c1

26
C11H14Si
C -0.5603 0.4236 -3.4768
C 2.2023 0.8849 0.8588
H -1.3586 0.0595 -4.1191
C 0.1997 0.3814 -1.0396
H -2.8140 -0.5786 -2.4164
H -2.1759 -2.0120 1.8582
H -2.3303 -1.0582 4.0426
Si -1.6127 -0.9788 2.7549
C -2.0541 -0.3746 -1.6752
H 0.4269 -1.7829 4.0177
H 2.2495 -0.9577 2.8134
C 0.2491 -0.3306 0.1628
H 2.9764 1.0754 1.5905
C 2.1785 1.5898 -0.3344
H -1.8499 0.3405 2.1381
C 1.1865 1.3414 -1.2779
C -0.8601 0.1114 -2.0379
H -0.4520 -1.1393 0.3194
H 2.9364 2.3334 -0.5371
C 1.2214 -0.0758 1.1278
H 0.3790 -0.0325 -3.7899
H 1.1875 1.8982 -2.2037
C 1.2555 -0.8041 2.4031
H -2.3085 -0.5590 -0.6410
C 0.1952 -1.2542 3.0976
H -0.4676 1.4988 -3.6359

Structure: C=C(C)c1cccc(/C=C\[SiH3])c1

33
C17H16
H -1.8524 -2.5192 -2.1366
H 4.4867 0.1002 0.6570
C 4.0216 0.7017 -0.1254
H -3.5185 3.4750 0.1818
C 1.7465 -2.9912 -0.2877
C -1.6028 -1.7305 -1.4355
C 1.8622 1.8067 0.3671
C -2.4785 2.3576 1.6916
H 0.7908 1.8112 0.5151
C -1.9214 1.1260 2.0264
C -3.0744 2.5258 0.4471
H 3.4556 -1.8456 0.2961
H -1.5160 -0.8794 1.3849
H -1.4698 0.9825 2.9983
H -2.4582 3.1736 2.4000
H 2.3925 2.7322 0.5434
H -0.0989 -3.8873 -0.9217
C 2.5245 0.7005 0.0043
H -3.5740 1.6031 -1.4250
H 4.3324 0.2830 -1.0830
C -1.9475 0.0756 1.1192
C -0.2143 -1.7419 -0.9450
C -3.1065 1.4705 -0.4578
H -3.5204 -0.9687 -1.6494
C 0.4320 -2.9631 -0.7336
C 0.4964 -0.5611 -0.7301
C -2.5275 0.2389 -0.1430
C 2.4333 -1.8058 -0.0520
C -2.5772 -0.8595 -1.1257
H 2.2405 -3.9391 -0.1259
H 4.4097 1.7142 -0.0423
H 0.0229 0.3844 -0.9526
C 1.8109 -0.5704 -0.2603

Structure: C=C(C)c1cccc(/C=C\c2ccccc2)c1